**Vibrations (calculated, gas phase, harmonic)**

C#CC[C@@H]1C=C[C@@H](c2ccncc2)C=C1, C14H13N:

Vibrational wavenumbers, cm⁻¹: 19, 24, 69, 78, 124, 139, 228, 254, 320, 329, 337, 384, 427, 439, 505, 565, 574, 584, 644, 652, 662, 677, 730, 748, 769, 823, 834, 879, 885, 924, 939, 966, 979, 992, 998, 1003, 1007, 1009, 1038, 1072, 1090, 1104, 1121, 1188, 1214, 1222, 1222, 1238, 1250, 1288, 1298, 1344, 1346, 1373, 1382, 1416, 1442, 1449, 1480, 1528, 1611, 1644, 1685, 1731, 2174, 3005, 3006, 3043, 3089, 3148, 3158, 3168, 3172, 3172, 3179, 3188, 3192, 3463
Zero-point energy: 6.227 eV
Entropy at 298.15 K (vibrations below 60 cm^-1 counted as 60): 475.4 J/(mol K)
Rotational constants (GHz): 1.958, 0.267, 0.261

C1=C[C@@H](C2CC2)C=C[C@@H]1C1CC1, C12H16:

Vibrational wavenumbers, cm⁻¹: 31, 67, 95, 122, 144, 199, 248, 297, 354, 385, 457, 482, 490, 579, 631, 692, 753, 777, 785, 832, 834, 867, 889, 890, 906, 932, 947, 948, 991, 996, 1010, 1032, 1045, 1047, 1048, 1074, 1075, 1123, 1139, 1140, 1166, 1169, 1183, 1202, 1202, 1218, 1222, 1223, 1283, 1290, 1344, 1366, 1406, 1409, 1410, 1446, 1473, 1473, 1515, 1516, 1684, 1730, 2973, 2974, 3139, 3139, 3143, 3144, 3146, 3146, 3158, 3158, 3167, 3169, 3225, 3226, 3238, 3239
Zero-point energy: 6.737 eV
Entropy at 298.15 K (vibrations below 60 cm^-1 counted as 60): 430.5 J/(mol K)
Rotational constants (GHz): 3.166, 0.434, 0.397